# Proton affinities of C=C(C)CC=CCC(C)=O (computed, isolated molecules, 298.15 K, from a machine-learned potential, ±2 kJ/mol)

ion formed: atom; proton affinity (kJ/mol)
C=C(C)CC=CCC(C)=[OH+]: O; 860